**Calculated bond dissociation enthalpies of COC1(C)CCS1 (isolated molecules, 298.15 K, some bonds left out, from a machine-learned potential, ±0.4 kcal/mol)**

| bond | radicals formed | bond dissociation enthalpy (kcal/mol) |
| --- | --- | --- |
| C-O | methoxy radical, C[O] + C[C]1CCS1 | 83.7 |
| C-C | CO[C]1CCS1 + methyl radical, [CH3] | 84.7 |
| C-H | COC1(C)C[CH]S1 + hydrogen atom, [H] | 93.7 |
| C-H | [CH2]OC1(C)CCS1 + hydrogen atom, [H] | 96.2 |
| C-H | COC1(C)[CH]CS1 + hydrogen atom, [H] | 99.2 |
| C-H | [CH2]C1(OC)CCS1 + hydrogen atom, [H] | 100.6 |